# Calculated geometry (gas phase, Å, at the energy minimum)

33
C11H19NO2
H -2.091 4.062 0.623
H -0.432 0.244 1.640
O -0.883 2.468 0.857
H -1.601 -1.841 -2.474
N -1.020 -0.931 -0.631
H 1.322 -1.357 1.016
C 0.210 1.835 0.411
C 0.513 0.605 1.239
H 2.377 1.417 2.097
O 0.882 2.234 -0.508
C 0.422 -0.832 -0.889
H 1.780 1.156 4.444
C 1.501 -2.086 -2.769
C -1.196 3.674 0.152
H -1.532 -0.069 -2.459
H 1.482 -1.202 -3.392
H 0.134 0.465 3.960
H -2.847 -0.905 -1.625
C 1.023 -2.057 -1.525
H -1.374 3.461 -0.898
H -0.377 4.384 0.237
H -0.816 -2.049 1.133
H -1.253 -3.029 -0.279
H 0.539 -0.002 -1.587
H 1.929 -2.984 -3.192
C -1.785 -0.946 -1.864
C 1.185 -0.474 0.388
H 2.181 -0.139 0.097
H 1.064 -2.958 -0.920
C 1.412 1.007 2.376
C -1.394 -2.055 0.210
C 1.093 0.869 3.661
H -2.447 -1.963 0.473

Structure: C=C[C@H](C[C@@H](C=C)N(C)C)C(=O)OC